Computed positions (bohr), displacements from the relaxed shape (bohr), forces (hartree/bohr, ±0.00018) and work on the way back, half of force times distance (hartree), distorted molecules. Atoms in the order of the SMILES, hydrogens last

CC(=O)N/C=C/C(=O)OCC(F)F:

| atom | x (bohr) | y (bohr) | z (bohr) | dx (bohr) | dy (bohr) | dz (bohr) | Fx (hartree/bohr) | Fy (hartree/bohr) | Fz (hartree/bohr) | work (hartree) |
| --- | --- | --- | --- | --- | --- | --- | --- | --- | --- | --- |
| C1 | -7.496 | -5.014 | -0.236 | -0.007 | 0.071 | 0.007 | 0.0050 | -0.0238 | -0.0177 | 0.0009 |
| C2 | -5.452 | -3.684 | 1.142 | 0.002 | -0.029 | 0.005 | 0.0051 | 0.0083 | -0.0174 | 0.0002 |
| O3 | -5.490 | -3.289 | 3.365 | 0.029 | -0.077 | -0.011 | 0.0011 | 0.0035 | 0.0221 | 0.0002 |
| N4 | -3.496 | -2.800 | -0.382 | -0.008 | 0.016 | -0.001 | 0.0121 | -0.0025 | -0.0145 | 0.0001 |
| C5 | -1.490 | -1.414 | 0.601 | 0.035 | -0.025 | 0.053 | 0.0149 | -0.0056 | -0.0759 | 0.0017 |
| C6 | 0.472 | -0.593 | -0.898 | 0.051 | -0.022 | -0.050 | -0.0324 | -0.0056 | 0.0497 | 0.0020 |
| C7 | 2.395 | 0.954 | 0.276 | 0.010 | 0.000 | -0.083 | -0.0028 | 0.0022 | 0.0473 | 0.0020 |
| O8 | 2.439 | 1.547 | 2.516 | -0.019 | -0.046 | -0.032 | -0.0036 | -0.0030 | -0.0144 | -0.0003 |
| O9 | 4.204 | 1.631 | -1.281 | 0.015 | 0.028 | 0.062 | 0.0087 | -0.0026 | -0.0372 | 0.0011 |
| C10 | 6.244 | 3.055 | -0.341 | 0.020 | 0.006 | 0.000 | 0.0037 | -0.0016 | 0.0129 | 0.0000 |
| C11 | 5.486 | 5.787 | -0.078 | -0.006 | -0.005 | -0.016 | 0.0045 | -0.0150 | 0.0263 | 0.0002 |
| F12 | 4.933 | 6.719 | -2.299 | -0.007 | -0.068 | 0.060 | -0.0095 | 0.0168 | -0.0361 | 0.0016 |
| F13 | 7.512 | 7.053 | 0.824 | -0.013 | -0.006 | -0.033 | 0.0070 | 0.0055 | 0.0045 | 0.0001 |
| H14 | -6.750 | -6.055 | -1.880 | 0.033 | -0.019 | 0.045 | -0.0031 | 0.0077 | 0.0029 | 0.0001 |
| H15 | -8.994 | -3.787 | -0.852 | -0.038 | -0.031 | -0.044 | -0.0028 | 0.0090 | -0.0018 | 0.0000 |
| H16 | -8.305 | -6.432 | 0.966 | 0.008 | 0.022 | -0.072 | -0.0046 | -0.0036 | 0.0094 | 0.0004 |
| H17 | -3.430 | -3.305 | -2.270 | 0.077 | -0.039 | -0.045 | -0.0030 | 0.0064 | 0.0238 | 0.0008 |
| H18 | -1.627 | -0.987 | 2.480 | 0.034 | -0.031 | -0.059 | -0.0016 | 0.0102 | 0.0455 | 0.0015 |
| H19 | 0.582 | -1.007 | -2.810 | -0.027 | -0.030 | 0.030 | 0.0021 | -0.0069 | -0.0326 | 0.0004 |
| H20 | 7.765 | 2.900 | -1.740 | 0.011 | -0.007 | -0.038 | -0.0042 | -0.0002 | 0.0066 | 0.0001 |
| H21 | 6.765 | 2.341 | 1.532 | -0.038 | 0.017 | 0.040 | 0.0036 | 0.0017 | -0.0061 | 0.0002 |
| H22 | 3.895 | 6.080 | 1.187 | 0.003 | -0.023 | 0.002 | -0.0003 | -0.0009 | 0.0026 | 0.0000 |

Sum of the work: 0.0133 hartree. Energy above the relaxed shape: 0.0130 hartree

C[C@@H](Oc1ccccc1)O[N+](=O)[O-]:

| atom | x (bohr) | y (bohr) | z (bohr) | dx (bohr) | dy (bohr) | dz (bohr) | Fx (hartree/bohr) | Fy (hartree/bohr) | Fz (hartree/bohr) | work (hartree) |
| --- | --- | --- | --- | --- | --- | --- | --- | --- | --- | --- |
| C1 | -1.186 | 5.036 | -1.546 | 0.000 | 0.000 | 0.000 | -0.0005 | -0.0005 | 0.0008 | 0.0000 |
| C2 | 0.690 | 2.899 | -1.412 | 0.000 | 0.000 | 0.000 | 0.0001 | 0.0000 | -0.0008 | 0.0000 |
| O3 | -0.430 | 0.573 | -2.003 | 0.000 | 0.000 | 0.000 | 0.0000 | -0.0001 | -0.0002 | 0.0000 |
| C4 | -0.778 | -1.132 | -0.079 | 0.000 | 0.000 | 0.000 | 0.0000 | 0.0006 | 0.0011 | 0.0000 |
| C5 | -0.769 | -3.668 | -0.767 | 0.000 | 0.000 | 0.000 | 0.0000 | -0.0031 | -0.0010 | 0.0000 |
| C6 | -1.177 | -5.506 | 1.059 | 0.000 | 0.000 | 0.000 | 0.0002 | -0.0482 | -0.0138 | 0.0000 |
| C7 | -1.585 | -4.827 | 3.568 | 0.000 | 0.000 | 0.000 | -0.0002 | -0.0031 | 0.0004 | 0.0000 |
| C8 | -1.599 | -2.291 | 4.232 | 0.000 | 0.000 | 0.000 | 0.0002 | 0.0005 | -0.0010 | 0.0000 |
| C9 | -1.212 | -0.426 | 2.414 | 0.000 | 0.000 | 0.000 | -0.0001 | 0.0008 | 0.0001 | 0.0000 |
| O10 | 2.477 | 3.434 | -3.355 | 0.000 | 0.000 | 0.000 | 0.0000 | -0.0001 | 0.0003 | 0.0000 |
| N11 | 4.663 | 1.884 | -3.237 | 0.000 | 0.000 | 0.000 | 0.0004 | 0.0005 | -0.0014 | 0.0000 |
| O12 | 5.985 | 2.127 | -5.054 | 0.000 | 0.000 | 0.000 | -0.0004 | -0.0001 | 0.0008 | 0.0000 |
| O13 | 4.934 | 0.584 | -1.394 | 0.000 | 0.000 | 0.000 | 0.0000 | -0.0004 | 0.0005 | 0.0000 |
| H14 | -2.022 | 5.098 | -3.420 | 0.000 | 0.000 | 0.000 | -0.0002 | 0.0000 | -0.0005 | 0.0000 |
| H15 | -2.676 | 4.705 | -0.167 | 0.000 | 0.000 | 0.000 | 0.0003 | 0.0001 | -0.0002 | 0.0000 |
| H16 | -0.269 | 6.828 | -1.142 | 0.000 | 0.000 | 0.000 | 0.0002 | 0.0003 | 0.0000 | 0.0000 |
| H17 | 1.667 | 2.779 | 0.392 | 0.000 | 0.000 | 0.000 | 0.0002 | 0.0001 | 0.0004 | 0.0000 |
| H18 | -0.433 | -4.158 | -2.720 | 0.000 | 0.000 | 0.000 | 0.0001 | 0.0001 | 0.0001 | 0.0000 |
| H19 | -1.162 | -7.674 | 0.465 | 0.002 | -0.199 | -0.054 | -0.0003 | 0.0527 | 0.0144 | 0.0056 |
| H20 | -1.896 | -6.263 | 4.986 | 0.000 | 0.000 | 0.000 | 0.0001 | 0.0004 | -0.0002 | 0.0000 |
| H21 | -1.933 | -1.738 | 6.168 | 0.000 | 0.000 | 0.000 | 0.0000 | -0.0002 | 0.0003 | 0.0000 |
| H22 | -1.286 | 1.543 | 2.955 | 0.000 | 0.000 | 0.000 | 0.0001 | -0.0006 | -0.0001 | 0.0000 |

Sum of the work: 0.0056 hartree. Energy above the relaxed shape: 0.0062 hartree

C=C[C@@H](O/C=C\C1CCC1)C(C)C:

| atom | x (bohr) | y (bohr) | z (bohr) | dx (bohr) | dy (bohr) | dz (bohr) | Fx (hartree/bohr) | Fy (hartree/bohr) | Fz (hartree/bohr) | work (hartree) |
| --- | --- | --- | --- | --- | --- | --- | --- | --- | --- | --- |
| C1 | 3.817 | -1.242 | 2.919 | -0.119 | -0.106 | -0.078 | 0.0598 | 0.0174 | -0.0123 | 0.0040 |
| C2 | 1.822 | -2.183 | 3.998 | -0.064 | -0.144 | -0.143 | -0.0219 | 0.0294 | -0.0075 | 0.0009 |
| C3 | -0.881 | -1.672 | 3.042 | -0.122 | 0.097 | -0.107 | 0.0718 | -0.0460 | -0.0139 | 0.0059 |
| O4 | -0.923 | -0.019 | 0.920 | -0.061 | 0.106 | -0.104 | -0.0102 | -0.0899 | -0.0165 | 0.0036 |
| C5 | -0.698 | 2.351 | 1.310 | -0.002 | -0.032 | -0.273 | -0.0374 | -0.0595 | 0.2379 | 0.0315 |
| C6 | -0.319 | 4.066 | -0.113 | 0.003 | -0.067 | 0.079 | 0.0320 | 0.1602 | -0.2005 | 0.0132 |
| C7 | -0.088 | 3.463 | -3.159 | -0.128 | -0.154 | -0.235 | 0.0496 | 0.0880 | 0.0999 | 0.0217 |
| C8 | 2.443 | 4.719 | -4.391 | 0.124 | -0.125 | -0.090 | -0.0857 | 0.0568 | 0.0233 | 0.0099 |
| C9 | 0.656 | 4.968 | -6.718 | 0.042 | -0.227 | -0.077 | -0.0080 | 0.1158 | 0.0338 | 0.0146 |
| C10 | -1.749 | 5.128 | -4.810 | -0.061 | 0.158 | 0.057 | -0.0064 | -0.0977 | -0.0655 | 0.0094 |
| C11 | -1.755 | -4.325 | 2.253 | 0.193 | -0.050 | -0.072 | -0.1006 | 0.0373 | 0.0117 | 0.0111 |
| C12 | -0.293 | -5.417 | 0.082 | 0.192 | 0.091 | -0.093 | -0.0366 | -0.0867 | 0.0193 | 0.0084 |
| C13 | -2.126 | -6.208 | 4.624 | 0.106 | -0.136 | 0.068 | 0.0415 | 0.0775 | -0.0145 | 0.0036 |
| H14 | 3.640 | -0.149 | 1.219 | -0.161 | -0.040 | -0.018 | 0.0005 | 0.0044 | -0.0055 | 0.0001 |
| H15 | 5.824 | -1.379 | 3.666 | 0.032 | 0.022 | -0.142 | -0.0308 | -0.0048 | -0.0081 | 0.0000 |
| H16 | 2.144 | -3.145 | 5.687 | 0.072 | -0.098 | -0.229 | -0.0078 | -0.0179 | 0.0273 | 0.0025 |
| H17 | -1.846 | -0.984 | 4.607 | 0.101 | -0.010 | -0.046 | -0.0298 | 0.0178 | 0.0229 | 0.0021 |
| H18 | -0.966 | 2.893 | 3.534 | -0.045 | 0.028 | -0.028 | 0.0060 | -0.0126 | -0.0477 | -0.0004 |
| H19 | -0.350 | 6.124 | 0.366 | -0.055 | 0.041 | -0.064 | 0.0022 | -0.0264 | -0.0004 | 0.0006 |
| H20 | 0.319 | 1.553 | -3.228 | 0.296 | -0.033 | 0.049 | -0.0213 | -0.0436 | -0.0198 | 0.0029 |
| H21 | 4.085 | 3.624 | -4.558 | 0.047 | -0.108 | -0.070 | 0.0257 | -0.0064 | 0.0034 | -0.0008 |
| H22 | 2.437 | 6.809 | -3.469 | -0.342 | 0.149 | -0.027 | 0.0194 | -0.0517 | -0.0197 | 0.0069 |
| H23 | 0.870 | 3.447 | -7.863 | 0.129 | -0.130 | 0.043 | -0.0074 | -0.0440 | -0.0386 | -0.0016 |
| H24 | 0.874 | 6.922 | -7.683 | 0.050 | 0.000 | 0.053 | 0.0009 | -0.0387 | 0.0012 | -0.0001 |
| H25 | -3.529 | 4.018 | -5.446 | -0.176 | 0.055 | 0.084 | 0.0262 | 0.0214 | 0.0051 | 0.0015 |
| H26 | -2.375 | 6.972 | -4.356 | -0.119 | 0.153 | -0.205 | 0.0088 | 0.0169 | 0.0168 | 0.0010 |
| H27 | -3.930 | -3.652 | 1.773 | -0.099 | 0.127 | 0.136 | 0.0462 | -0.0298 | -0.0051 | 0.0045 |
| H28 | 1.423 | -6.306 | 0.876 | 0.028 | -0.236 | 0.076 | 0.0004 | 0.0128 | -0.0118 | 0.0020 |
| H29 | -1.464 | -7.275 | -0.574 | 0.010 | -0.084 | -0.095 | 0.0251 | 0.0433 | 0.0105 | 0.0022 |
| H30 | -0.069 | -4.277 | -1.523 | 0.207 | -0.060 | -0.110 | 0.0087 | 0.0181 | -0.0161 | -0.0012 |
| H31 | -3.208 | -5.147 | 6.134 | -0.005 | 0.030 | -0.004 | 0.0214 | -0.0138 | -0.0118 | 0.0002 |
| H32 | -0.086 | -6.640 | 5.015 | 0.310 | 0.093 | -0.202 | -0.0268 | -0.0096 | 0.0135 | 0.0060 |
| H33 | -3.252 | -7.673 | 4.010 | 0.069 | 0.054 | 0.012 | -0.0157 | -0.0383 | -0.0110 | 0.0016 |

Sum of the work: 0.1677 hartree. Energy above the relaxed shape: 0.1714 hartree

COOC(=O)CN:

| atom | x (bohr) | y (bohr) | z (bohr) | dx (bohr) | dy (bohr) | dz (bohr) | Fx (hartree/bohr) | Fy (hartree/bohr) | Fz (hartree/bohr) | work (hartree) |
| --- | --- | --- | --- | --- | --- | --- | --- | --- | --- | --- |
| C1 | 4.034 | 2.396 | -0.604 | -0.417 | 0.244 | -0.003 | 0.1334 | -0.0989 | 0.1127 | 0.0400 |
| O2 | 3.982 | -0.229 | -1.162 | 0.175 | 0.162 | 0.000 | -0.0364 | 0.0039 | 0.0295 | 0.0029 |
| O3 | 1.299 | -0.460 | -1.762 | 0.136 | -0.062 | 0.054 | -0.0228 | -0.0022 | -0.1101 | 0.0045 |
| C4 | -0.425 | -0.932 | -0.112 | -0.120 | -0.129 | -0.374 | 0.0564 | 0.0295 | 0.1309 | 0.0298 |
| O5 | 0.510 | -1.176 | 2.100 | 0.059 | -0.218 | -0.284 | -0.0631 | -0.0063 | -0.0461 | -0.0054 |
| C6 | -3.498 | -0.779 | -0.835 | -0.447 | 0.182 | -0.257 | 0.1785 | -0.3648 | 0.1191 | 0.0884 |
| N7 | -4.521 | -1.787 | 1.493 | 0.276 | -0.164 | 0.083 | -0.0754 | 0.1810 | -0.0769 | 0.0284 |
| H8 | 4.133 | 3.199 | -2.209 | 0.070 | -0.170 | 0.005 | -0.0163 | 0.0798 | -0.1065 | 0.0076 |
| H9 | 6.642 | 1.982 | -0.353 | 0.172 | -0.104 | -0.119 | -0.0658 | 0.0289 | 0.0043 | 0.0074 |
| H10 | 3.330 | 3.020 | 1.242 | -0.124 | 0.215 | 0.165 | -0.0061 | -0.0028 | -0.0157 | 0.0012 |
| H11 | -2.940 | -2.078 | -2.504 | 0.239 | 0.245 | -0.389 | -0.0443 | 0.0056 | 0.0210 | 0.0087 |
| H12 | -3.851 | 0.658 | -1.443 | -0.292 | -0.210 | -0.065 | -0.0847 | 0.3013 | -0.1090 | 0.0157 |
| H13 | -4.109 | -3.332 | 2.038 | 0.293 | 0.042 | -0.029 | 0.0437 | -0.1210 | 0.0467 | -0.0032 |
| H14 | -4.587 | -0.249 | 2.692 | -0.025 | 0.197 | -0.205 | 0.0027 | -0.0341 | 0.0003 | 0.0034 |

Sum of the work: 0.2295 hartree. Energy above the relaxed shape: 0.2248 hartree